## Computed heats of reaction (gas phase, 298.15 K, ±0.03 eV)

reaction: type; ΔH (eV); Gibbs energy of reaction (eV)
NCc1cc2ccc(F)cc2o1 + nitric acid, O[N+](=O)[O-] → NCc1oc2cc(F)ccc2c1[N+](=O)[O-] + water, O: nitration of the aromatic ring with nitric acid; -1.183; -1.106
NCc1cc2ccc(F)cc2o1 + chlorine, ClCl → NCc1cc2cc(Cl)c(F)cc2o1 + hydrogen chloride, Cl: chlorination of the aromatic ring; -1.135; -1.112
NCc1cc2ccc(F)cc2o1 + methane, C → methylamine, CN + Cc1cc2ccc(F)cc2o1: exchange of groups with methane; 0.154; 0.073
NCc1cc2ccc(F)cc2o1 + chlorine, ClCl → NC(Cl)c1cc2ccc(F)cc2o1 + hydrogen chloride, Cl: chlorination of a saturated carbon; -1.397; -1.363
NCc1cc2ccc(F)cc2o1 + nitric acid, O[N+](=O)[O-] → NCc1cc2cc([N+](=O)[O-])c(F)cc2o1 + water, O: nitration of the aromatic ring with nitric acid; -1.018; -0.958
NCc1cc2ccc(F)cc2o1 + chlorine, ClCl → NCc1cc2ccc(F)c(Cl)c2o1 + hydrogen chloride, Cl: chlorination of the aromatic ring; -1.092; -1.070
NCc1cc2ccc(S)cc2o1 + nitric acid, O[N+](=O)[O-] → NCc1oc2cc(S)ccc2c1[N+](=O)[O-] + water, O: nitration of the aromatic ring with nitric acid; -1.230; -1.153
NCc1cc2ccc(S)cc2o1 + chlorine, ClCl → NCc1cc2cc(Cl)c(S)cc2o1 + hydrogen chloride, Cl: chlorination of the aromatic ring; -1.241; -1.217
NCc1cc2ccc(S)cc2o1 + nitric acid, O[N+](=O)[O-] → NCc1cc2cc([N+](=O)[O-])c(S)cc2o1 + water, O: nitration of the aromatic ring with nitric acid; -1.182; -1.091
NCc1cc2ccc(S)cc2o1 + methane, C → methylamine, CN + Cc1cc2ccc(S)cc2o1: exchange of groups with methane; 0.157; 0.069
NCc1cc2ccc(S)cc2o1 + chlorine, ClCl → NC(Cl)c1cc2ccc(S)cc2o1 + hydrogen chloride, Cl: chlorination of a saturated carbon; -1.401; -1.361
NCc1cc2ccc(S)cc2o1 + chlorine, ClCl → NCc1cc2c(Cl)cc(S)cc2o1 + hydrogen chloride, Cl: chlorination of the aromatic ring; -1.273; -1.256
NCc1cc2ccccc2o1 + nitric acid, O[N+](=O)[O-] → NCc1cc2cc([N+](=O)[O-])ccc2o1 + water, O: nitration of the aromatic ring with nitric acid; -1.348; -1.286
NCc1cc2ccccc2o1 + chlorine, ClCl → NCc1cc2ccc(Cl)cc2o1 + hydrogen chloride, Cl: chlorination of the aromatic ring; -1.253; -1.235
NCc1cc2ccccc2o1 + methane, C → methylamine, CN + Cc1cc2ccccc2o1: exchange of groups with methane; 0.158; 0.077
NCc1cc2ccccc2o1 + nitric acid, O[N+](=O)[O-] → NCc1cc2c([N+](=O)[O-])cccc2o1 + water, O: nitration of the aromatic ring with nitric acid; -1.333; -1.269
NCc1cc2ccccc2o1 + chlorine, ClCl → NC(Cl)c1cc2ccccc2o1 + hydrogen chloride, Cl: chlorination of a saturated carbon; -1.402; -1.368
NCc1cc2ccccc2o1 + chlorine, ClCl → NCc1cc2c(Cl)cccc2o1 + hydrogen chloride, Cl: chlorination of the aromatic ring; -1.289; -1.268
NCc1ccc2cc(C3CC3)oc2c1 + chlorine, ClCl → NCc1ccc2cc(C3CC3Cl)oc2c1 + hydrogen chloride, Cl: chlorination of a saturated carbon; -1.204; -1.176
NCc1ccc2cc(C3CC3)oc2c1 + hydrogen, [H][H] → CC(C)c1cc2ccc(CN)cc2o1: opening of the three-membered ring with hydrogen; -1.598; -1.257
NCc1ccc2cc(C3CC3)oc2c1 + chlorine, ClCl → NCc1cc2oc(C3CC3)cc2cc1Cl + hydrogen chloride, Cl: chlorination of the aromatic ring; -1.264; -1.223
NCc1ccc2cc(C3CC3)oc2c1 + hydrogen, [H][H] → CCCc1cc2ccc(CN)cc2o1: opening of the three-membered ring with hydrogen; -1.555; -1.216
NCc1ccc2cc(C3CC3)oc2c1 + chlorine, ClCl → NCc1ccc2cc(C3(Cl)CC3)oc2c1 + hydrogen chloride, Cl: chlorination of a saturated carbon; -1.151; -1.116
NCc1ccc2cc(C3CC3)oc2c1 + chlorine, ClCl → NCc1ccc2c(Cl)c(C3CC3)oc2c1 + hydrogen chloride, Cl: chlorination of the aromatic ring; -1.129; -1.106
NCc1ccc2cc(C3CC3)oc2c1 + methane, C → methylamine, CN + Cc1ccc2cc(C3CC3)oc2c1: exchange of groups with methane; 0.215; 0.110
NCc1ccc2cc(C3CC3)oc2c1 + nitric acid, O[N+](=O)[O-] → NCc1ccc2c([N+](=O)[O-])c(C3CC3)oc2c1 + water, O: nitration of the aromatic ring with nitric acid; -1.287; -1.215
NCc1ccc2cc(C=O)oc2c1 + nitric acid, O[N+](=O)[O-] → NCc1cc([N+](=O)[O-])c2cc(C=O)oc2c1 + water, O: nitration of the aromatic ring with nitric acid; -1.271; -1.207
NCc1ccc2cc(C=O)oc2c1 + chlorine, ClCl → NC(Cl)c1ccc2cc(C=O)oc2c1 + hydrogen chloride, Cl: chlorination of a saturated carbon; -1.449; -1.401
NCc1ccc2cc(C=O)oc2c1 + chlorine, ClCl → NCc1ccc2cc(C=O)oc2c1Cl + hydrogen chloride, Cl: chlorination of the aromatic ring; -1.205; -1.176
NCc1ccc2cc(C=O)oc2c1 + water, O → NCc1ccc2cc(C(O)O)oc2c1: hydration of the carbonyl group; -0.171; 0.308
NCc1ccc2cc(C=O)oc2c1 + methane, C → methylamine, CN + Cc1ccc2cc(C=O)oc2c1: exchange of groups with methane; 0.171; 0.065
NCc1ccc2cc(C=O)oc2c1 + hydrogen cyanide, C#N → N#CC(O)c1cc2ccc(CN)cc2o1: addition of hydrogen cyanide to the carbonyl group; -0.414; 0.053
NCc1ccc2cc(C=O)oc2c1 + methylamine, CN → CN=Cc1cc2ccc(CN)cc2o1 + water, O: imine formation with methylamine; -0.264; -0.215
NCc1ccc2cc(C=O)oc2c1 + hydroxylamine, NO → NCc1ccc2cc(C=NO)oc2c1 + water, O: oxime formation; -0.611; -0.536
NCc1ccc2cc(Cc3ccccc3)oc2c1 + chlorine, ClCl → NCc1ccc2cc(Cc3ccc(Cl)cc3)oc2c1 + hydrogen chloride, Cl: chlorination of the aromatic ring; -1.272; -1.235
NCc1ccc2cc(Cc3ccccc3)oc2c1 + methane, C → methylamine, CN + Cc1ccc2cc(Cc3ccccc3)oc2c1: exchange of groups with methane; 0.181; 0.074
NCc1ccc2cc(Cc3ccccc3)oc2c1 + nitric acid, O[N+](=O)[O-] → NCc1ccc2c([N+](=O)[O-])c(Cc3ccccc3)oc2c1 + water, O: nitration of the aromatic ring with nitric acid; -1.254; -1.167
NCc1ccc2cc(Cc3ccccc3)oc2c1 + chlorine, ClCl → NC(Cl)c1ccc2cc(Cc3ccccc3)oc2c1 + hydrogen chloride, Cl: chlorination of a saturated carbon; -1.479; -1.430
NCc1ccc2cc(Cc3ccccc3)oc2c1 + chlorine, ClCl → NCc1ccc2cc(Cc3ccccc3Cl)oc2c1 + hydrogen chloride, Cl: chlorination of the aromatic ring; -1.281; -1.239
NCc1ccc2cc(Cc3ccccc3)oc2c1 + chlorine, ClCl → NCc1ccc2cc(C(Cl)c3ccccc3)oc2c1 + hydrogen chloride, Cl: chlorination of a saturated carbon; -1.143; -1.105
NCc1ccc2cc(Cc3ccccc3)oc2c1 + nitric acid, O[N+](=O)[O-] → NCc1ccc2cc(Cc3ccc([N+](=O)[O-])cc3)oc2c1 + water, O: nitration of the aromatic ring with nitric acid; -1.316; -1.241
NCc1ccc2cc(Cc3ccccc3)oc2c1 + methane, C → Cc1cc2ccc(CN)cc2o1 + toluene, Cc1ccccc1: exchange of groups with methane; 0.105; -0.047
Nc1cc2ccc(-c3ccccc3)cc2o1 + nitric acid, O[N+](=O)[O-] → Nc1cc2ccc(-c3ccc([N+](=O)[O-])cc3)cc2o1 + water, O: nitration of the aromatic ring with nitric acid; -1.359; -1.289
Nc1cc2ccc(-c3ccccc3)cc2o1 + nitric acid, O[N+](=O)[O-] → Nc1cc2ccc(-c3ccccc3)c([N+](=O)[O-])c2o1 + water, O: nitration of the aromatic ring with nitric acid; -1.010; -0.953
Nc1cc2ccc(-c3ccccc3)cc2o1 + chlorine, ClCl → Nc1cc2ccc(-c3cccc(Cl)c3)cc2o1 + hydrogen chloride, Cl: chlorination of the aromatic ring; -1.289; -1.258
Nc1cc2ccc(-c3ccccc3)cc2o1 + chlorine, ClCl → Nc1oc2cc(-c3ccccc3)ccc2c1Cl + hydrogen chloride, Cl: chlorination of the aromatic ring; -1.193; -1.170
Nc1cc2ccc(Br)cc2o1 + nitric acid, O[N+](=O)[O-] → Nc1cc2c([N+](=O)[O-])cc(Br)cc2o1 + water, O: nitration of the aromatic ring with nitric acid; -1.327; -1.261
Nc1cc2ccc(Br)cc2o1 + nitric acid, O[N+](=O)[O-] → Nc1cc2ccc(Br)c([N+](=O)[O-])c2o1 + water, O: nitration of the aromatic ring with nitric acid; -0.906; -0.854
Nc1cc2ccc(Br)cc2o1 + chlorine, ClCl → Nc1cc2ccc(Br)c(Cl)c2o1 + hydrogen chloride, Cl: chlorination of the aromatic ring; -1.129; -1.106
Nc1cc2ccc(Br)cc2o1 + hydrogen chloride, Cl → Nc1cc2ccc(Cl)cc2o1 + hydrogen bromide, Br: exchange of bromine for chlorine; 0.051; 0.052
Nc1cc2ccc(Br)cc2o1 + chlorine, ClCl → Nc1oc2cc(Br)ccc2c1Cl + hydrogen chloride, Cl: chlorination of the aromatic ring; -1.179; -1.162